# Geometry and vibrations, computed (gas phase, Å, at the energy minimum)

## C[C@H](/C=N\O)Oc1cccc2nnccc12, C11H11N3O2

Frequencies (harmonic, cm-1): 33, 38, 67, 132, 140, 181, 194, 216, 240, 263, 322, 334, 401, 424, 436, 474, 483, 521, 555, 587, 590, 645, 676, 694, 755, 767, 825, 835, 862, 876, 880, 898, 910, 936, 982, 991, 995, 1041, 1074, 1104, 1119, 1147, 1155, 1174, 1188, 1215, 1287, 1294, 1300, 1326, 1344, 1374, 1396, 1412, 1431, 1444, 1481, 1497, 1505, 1530, 1592, 1628, 1667, 1713, 3054, 3068, 3139, 3148, 3182, 3194, 3204, 3216, 3222, 3223, 3844
Zero-point energy: 551 kJ/mol
Entropy at 298.15 K (vibrations below 60 cm^-1 counted as 60): 485.0 J/(mol K)
Rotational constants (GHz): 1.204, 0.306, 0.255

27
C11H11N3O2
C 0.3687 -2.4511 2.0612
H -0.9767 0.3326 2.4317
N -1.2684 1.4283 -3.6587
H -0.6878 -2.6489 2.2316
H -2.9919 -1.3084 -3.5714
H 1.4994 1.2014 0.7854
C 1.0460 2.3025 -1.0145
C 0.3290 2.3737 -2.1739
H 0.9105 -2.5833 2.9949
C -2.2786 -0.5877 -3.1997
C 0.5634 -1.0329 1.5645
C 0.9148 1.2057 -0.1219
H 0.7455 -3.1563 1.3238
C 0.0349 -0.0342 2.5556
N 0.6575 0.4226 3.5689
H 1.7337 3.0943 -0.7541
O 1.9541 -0.1161 3.6399
H 0.4166 3.2010 -2.8617
C 0.0510 0.1822 -0.4176
C -0.5682 1.3232 -2.4927
O -0.1647 -0.9225 0.3445
H 1.6224 -0.8469 1.3802
C -1.6188 -0.7704 -2.0115
N -2.1047 0.4925 -4.0035
H -1.7863 -1.6426 -1.3981
C -0.7134 0.2245 -1.6208
H 2.3121 0.3168 4.4179

## O=C(N[C@H](CO)[N+](=O)[O-])c1ccccc1, C9H10N2O4

Frequencies (harmonic, cm-1): 27, 34, 46, 73, 83, 124, 171, 180, 260, 286, 328, 346, 368, 409, 428, 467, 502, 574, 615, 626, 685, 694, 705, 727, 789, 816, 860, 864, 897, 950, 956, 997, 1015, 1016, 1019, 1048, 1099, 1114, 1126, 1176, 1197, 1205, 1252, 1281, 1313, 1331, 1354, 1362, 1389, 1405, 1429, 1482, 1507, 1519, 1542, 1622, 1631, 1653, 1750, 3064, 3135, 3156, 3183, 3190, 3200, 3209, 3216, 3615, 3813
Zero-point energy: 505 kJ/mol
Entropy at 298.15 K (vibrations below 60 cm^-1 counted as 60): 492.8 J/(mol K)
Rotational constants (GHz): 1.288, 0.332, 0.292

25
C9H10N2O4
H 0.0961 0.1746 3.1283
C 0.5879 1.6340 -2.9491
C -0.1004 0.7519 0.5795
H -1.4897 -1.3731 -0.5323
H 1.1989 2.4055 -3.4191
H 1.9064 0.2165 -3.1829
O 2.7276 0.8623 -0.8102
C -0.6204 -0.4824 1.2298
C -1.2970 -1.4791 0.5266
C -1.7647 -2.6046 1.1946
O 2.6416 3.0010 -1.1810
O 0.1845 1.7570 1.2012
H -2.2964 -3.3708 0.6492
C -0.8825 -1.7435 3.2660
O 0.9666 0.3335 -3.3488
N 2.1394 1.8971 -1.0813
H 0.1307 -0.1817 -1.2496
H 0.2453 2.7490 -1.1065
C 0.6502 1.7982 -1.4371
H -1.9162 -3.6162 3.0796
H -0.4457 1.7629 -3.2602
N 0.0333 0.7099 -0.7915
C -0.4214 -0.6150 2.6033
H -0.7200 -1.8476 4.3291
C -1.5540 -2.7393 2.5623

## Nc1ccc(/C=C(\O)Cc2ccc(Cl)cc2)cc1, C15H14ClNO

Frequencies (harmonic, cm-1): 24, 27, 31, 63, 75, 101, 129, 191, 253, 270, 276, 309, 320, 359, 367, 404, 415, 416, 429, 461, 500, 510, 528, 590, 614, 630, 643, 652, 685, 733, 738, 796, 811, 824, 837, 841, 849, 861, 882, 926, 952, 963, 965, 980, 981, 1033, 1037, 1090, 1119, 1120, 1142, 1146, 1196, 1198, 1200, 1231, 1236, 1306, 1308, 1311, 1332, 1338, 1340, 1362, 1415, 1437, 1465, 1484, 1533, 1557, 1622, 1622, 1649, 1656, 1674, 1722, 3035, 3075, 3165, 3169, 3179, 3180, 3181, 3187, 3193, 3211, 3212, 3568, 3672, 3766
Zero-point energy: 669 kJ/mol
Entropy at 298.15 K (vibrations below 60 cm^-1 counted as 60): 540.8 J/(mol K)
Rotational constants (GHz): 0.742, 0.147, 0.131

32
C15H14ClNO
C -2.3048 -1.1269 -2.9454
H 0.1679 1.6347 -1.9087
H 0.2423 -2.5116 -1.1060
C 0.4377 1.2754 4.0858
N -2.8342 0.0935 -4.9750
H -1.0495 1.8178 -4.0329
C 2.5212 1.8574 3.0085
C 2.4839 0.6552 2.3116
H -0.4035 -0.6101 3.5251
H -1.8380 -2.0502 -1.0786
C -2.1016 -0.0394 -3.7938
C 0.4188 0.0784 3.3804
Cl 1.5246 3.6525 4.7638
C 1.4366 -0.2471 2.4856
H 2.3954 -1.8670 1.4648
C 0.6290 -1.4217 0.4053
H -3.0195 -1.8923 -3.2193
H 0.1532 0.5931 0.4984
C 1.4921 2.1567 3.8902
C -0.5229 0.8527 -2.1950
H 0.9226 -2.3155 2.2909
C 1.3852 -1.5230 1.6976
H -2.3919 0.6644 -5.6755
C -1.6208 -1.2199 -1.7392
H -0.3519 1.5263 4.7784
H 3.2809 0.4183 1.6188
C 0.0373 -0.3175 -0.0721
C -0.7029 -0.2418 -1.3416
O 0.6417 -2.6264 -0.2366
H -3.1582 -0.7764 -5.3629
H 3.3349 2.5543 2.8735
C -1.2056 0.9564 -3.3960

## Cc1ccc(N[C@H]2[C@H](Cl)CNCC[C@@H]2N[C@@H]2CC[C@H]2O)cc1, C17H26ClN3O

Frequencies (harmonic, cm-1): 20, 30, 34, 37, 45, 64, 68, 99, 121, 136, 162, 177, 197, 212, 234, 239, 271, 288, 320, 337, 353, 359, 362, 401, 418, 422, 436, 451, 509, 518, 531, 548, 579, 628, 645, 652, 676, 722, 754, 766, 782, 803, 808, 829, 833, 839, 852, 867, 906, 912, 939, 944, 949, 951, 975, 1006, 1014, 1031, 1035, 1038, 1065, 1066, 1087, 1110, 1116, 1135, 1137, 1139, 1161, 1165, 1187, 1205, 1207, 1213, 1228, 1239, 1243, 1245, 1250, 1263, 1272, 1277, 1287, 1298, 1308, 1329, 1340, 1344, 1348, 1357, 1362, 1390, 1393, 1395, 1410, 1417, 1418, 1435, 1442, 1478, 1485, 1488, 1488, 1494, 1497, 1500, 1512, 1523, 1527, 1558, 1631, 1669, 2971, 2981, 3014, 3017, 3030, 3031, 3035, 3038, 3073, 3078, 3080, 3086, 3089, 3098, 3110, 3122, 3135, 3148, 3163, 3170, 3180, 3200, 3494, 3526, 3538, 3854
Zero-point energy: 1098 kJ/mol
Entropy at 298.15 K (vibrations below 60 cm^-1 counted as 60): 645.2 J/(mol K)
Rotational constants (GHz): 0.297, 0.172, 0.121

48
C17H26ClN3O
H -2.6762 -1.1644 -2.5556
H 1.9869 -3.4547 -2.8102
H 0.6813 2.5996 6.3577
H -2.2941 2.5520 4.0316
H -0.8642 0.5460 0.1405
N 1.3768 -3.7312 -0.8683
C -1.8999 0.5517 -3.0461
H 0.0349 0.0234 -3.8080
C 0.8061 -0.5807 0.2209
C -1.4322 1.3401 2.5043
N 0.3197 0.6700 -1.7842
H 1.7145 0.0745 2.5678
C -0.5838 2.0988 -3.6949
C 0.5440 -0.6883 -1.2828
C 0.6346 -3.2103 0.2582
C -0.2852 2.6934 5.8663
C 0.8203 0.5994 2.8720
C -1.4144 2.0047 3.7165
H 2.3422 -3.8578 -0.5951
H 2.5980 -1.3141 -1.5859
C -0.3669 0.7160 -3.0563
H -0.6648 2.8630 -2.9233
H -2.3206 1.3615 1.8857
H -1.9209 1.1153 -5.1256
Cl 2.9074 -2.0591 1.2127
C 1.6159 -1.4805 -2.0355
H 0.7015 -1.8679 1.9157
C 1.1330 -1.9165 0.9192
H 1.6618 0.0945 0.3598
H 0.6284 -3.9789 1.0310
H 1.2050 1.1615 -1.8461
H -0.4123 -1.2080 -1.4091
C 1.3050 -2.9763 -2.1072
H 1.7079 1.2272 4.7137
N -0.3984 -0.0384 0.8229
H -0.4055 -3.0493 -0.0376
H -1.0435 2.2876 6.5365
C -0.2873 1.9771 4.5453
H 0.2975 -3.0947 -2.5182
C -0.3105 0.6274 2.0582
H 0.1212 2.4182 -4.4572
H 1.6643 -1.1042 -3.0600
H -0.4962 3.7553 5.7384
H -2.8086 2.3010 -4.1406
H -2.2979 0.9453 -2.1062
C -1.9756 1.6043 -4.1546
O -2.4662 -0.6984 -3.3663
C 0.8168 1.2649 4.0998